Electron affinities of radicals (computed, isolated molecules, 298.15 K, ±2 kJ/mol)

radical: anion; electron affinity (kJ/mol)
[CH2]C(=O)Oc1ccc2c(F)c[nH]c2c1: [CH2-]C(=O)Oc1ccc2c(F)c[nH]c2c1; 216.8
CC(=O)Oc1ccc2c(c1)[N]C=C2F: CC(=O)Oc1ccc2c(F)c[n-]c2c1; 259.1